Reaction energies (calculated, gas phase, 298.15 K, ±0.03 eV)

reaction: reaction enthalpy (eV); Gibbs energy of reaction (eV)
O=CN1CCC(O)CC1=O → O=CN1CCC=CC1=O + water, O: 0.337; -0.150
O=CN1CCC(O)CC1=O → O=CN1CCC(=O)CC1=O + hydrogen, [H][H]: 0.676; 0.291
O=CN1CCC(O)CC1=O → O=CN1CC=CCC1=O + water, O: 0.429; -0.086
O=CN1CCC(O)CC1=O + chlorine, ClCl → O=CN1CCC(O)(Cl)CC1=O + hydrogen chloride, Cl: -1.477; -1.433
O=CN1CCC(O)CC1=O + hydrogen peroxide, OO → O=C(O)N1CCC(O)CC1=O + water, O: -3.670; -3.583
O=CN1CCC(O)CC1=O + chlorine, ClCl → O=CN1C(=O)CC(O)CC1Cl + hydrogen chloride, Cl: -1.275; -1.244
O=CN1CCC(S)CC1=O + chlorine, ClCl → O=CN1CCC(S)(Cl)CC1=O + hydrogen chloride, Cl: -1.259; -1.214
O=CN1CCC(S)CC1=O + hydrogen peroxide, OO → O=C(O)N1CCC(S)CC1=O + water, O: -3.667; -3.581
O=CN1CCC(S)CC1=O + chlorine, ClCl → O=CN1CC(Cl)C(S)CC1=O + hydrogen chloride, Cl: -1.279; -1.237
O=CN1CCC(c2ccccc2)CC1=O + chlorine, ClCl → O=CN1CCC(c2ccccc2)C(Cl)C1=O + hydrogen chloride, Cl: -1.109; -1.096
O=CN1CCC(c2ccccc2)CC1=O + chlorine, ClCl → O=CN1CC(Cl)C(c2ccccc2)CC1=O + hydrogen chloride, Cl: -1.301; -1.274
O=CN1CCC(c2ccccc2)CC1=O + nitric acid, O[N+](=O)[O-] → O=CN1CCC(c2ccc([N+](=O)[O-])cc2)CC1=O + water, O: -1.301; -1.255
O=CN1CCC(c2ccccc2)CC1=O + chlorine, ClCl → O=CN1CCC(c2ccccc2Cl)CC1=O + hydrogen chloride, Cl: -1.249; -1.238
O=CN1CCC(c2ccccc2)CC1=O + nitric acid, O[N+](=O)[O-] → O=CN1CCC(c2ccccc2[N+](=O)[O-])CC1=O + water, O: -1.169; -1.115
O=CN1CCC(c2ccccc2)CC1=O + hydrogen peroxide, OO → O=C(O)N1CCC(c2ccccc2)CC1=O + water, O: -3.678; -3.590
O=CN1CCC(c2ccccc2)CC1=O + chlorine, ClCl → O=CN1CCC(c2ccc(Cl)cc2)CC1=O + hydrogen chloride, Cl: -1.261; -1.237
O=CN1CCCCC1=O + chlorine, ClCl → O=CN1CCCC(Cl)C1=O + hydrogen chloride, Cl: -1.141; -1.105
O=CN1CCCCC1=O + hydrogen peroxide, OO → O=C(O)N1CCCCC1=O + water, O: -3.678; -3.588
O=CN1CCCCC1=O + chlorine, ClCl → O=CN1C(=O)CCCC1Cl + hydrogen chloride, Cl: -1.312; -1.275
C#CC1CC(=O)N(Br)C1 + chlorine, ClCl → C#CC1CC(=O)N(Br)C1Cl + hydrogen chloride, Cl: -1.339; -1.311
C#CC1CC(=O)N(Br)C1 + chlorine, ClCl → C#CC1(Cl)CC(=O)N(Br)C1 + hydrogen chloride, Cl: -1.134; -1.108
C#CC1CC(=O)N(Br)C1 + hydrogen, [H][H] → C=CC1CC(=O)N(Br)C1: -1.801; -1.419
C#CC1CC(=O)N(Br)C1 + methane, C → acetylene, C#C + CC1CC(=O)N(Br)C1: 0.223; 0.228
C#CC1CC(=O)N(C#C)C1 + hydrogen, [H][H] → C#CN1CC(C=C)CC1=O: -1.801; -1.419
C#CC1CC(=O)N(C#C)C1 + hydrogen, [H][H] → C#CC1CC(=O)N(C=C)C1: -2.249; -1.844
C#CC1CC(=O)N(C#C)C1 + chlorine, ClCl → C#CC1CC(=O)N(C#C)C1Cl + hydrogen chloride, Cl: -1.314; -1.285
C#CC1CC(=O)N(C#C)C1 + methane, C → acetylene, C#C + C#CN1CC(C)CC1=O: 0.222; 0.227
C#CC1CC(=O)N(C#C)C1 + chlorine, ClCl → C#CC1CN(C#C)C(=O)C1Cl + hydrogen chloride, Cl: -1.107; -1.080
C#CC1CC(=O)N(C(C)=O)C1 + chlorine, ClCl → C#CC1(Cl)CC(=O)N(C(C)=O)C1 + hydrogen chloride, Cl: -1.176; -1.140
C#CC1CC(=O)N(C(C)=O)C1 + hydrogen, [H][H] → C=CC1CC(=O)N(C(C)=O)C1: -1.800; -1.418
C#CC1CC(=O)N(C(C)=O)C1 + chlorine, ClCl → C#CC1CC(=O)N(C(=O)CCl)C1 + hydrogen chloride, Cl: -1.001; -0.965
C#CC1CC(=O)N(C(C)=O)C1 + methane, C → C#CC1CC(=O)N(C=O)C1 + ethane, CC: 0.377; 0.337
C#CC1CC(=O)N(C(C)C)C1 + methane, C → acetylene, C#C + CC1CC(=O)N(C(C)C)C1: 0.253; 0.255
C#CC1CC(=O)N(C(C)C)C1 + hydrogen, [H][H] → C=CC1CC(=O)N(C(C)C)C1: -1.781; -1.399
C#CC1CC(=O)N(C(C)C)C1 + chlorine, ClCl → C#CC1CC(=O)N(C(C)CCl)C1 + hydrogen chloride, Cl: -1.237; -1.195
C#CC1CC(=O)N(C(C)C)C1 + chlorine, ClCl → C#CC1(Cl)CC(=O)N(C(C)C)C1 + hydrogen chloride, Cl: -1.194; -1.160
C#CC1CC(=O)N(C2CC2)C1 + chlorine, ClCl → C#CC1CC(=O)N(C2CC2Cl)C1 + hydrogen chloride, Cl: -1.195; -1.178
C#CC1CC(=O)N(C2CC2)C1 + chlorine, ClCl → C#CC1CN(C2CC2)C(=O)C1Cl + hydrogen chloride, Cl: -1.156; -1.125
C#CC1CC(=O)N(C2CC2)C1 + hydrogen, [H][H] → C=CC1CC(=O)N(C2CC2)C1: -1.781; -1.399
C#CC1CC(=O)N(C2CC2)C1 + hydrogen, [H][H] → C#CC1CC(=O)N(C(C)C)C1: -1.726; -1.378
C#CC1CC(=O)N(C2CC2)C1 + hydrogen, [H][H] → C#CC1CC(=O)N(CCC)C1: -1.638; -1.301
C#CC1CC(=O)N(C2CC2)C1 + methane, C → acetylene, C#C + CC1CC(=O)N(C2CC2)C1: 0.251; 0.256
C#CC1CC(=O)N(CC)C1 + methane, C → C#CC1CC(=O)N(C)C1 + ethane, CC: 0.186; 0.148
C#CC1CC(=O)N(CC)C1 + chlorine, ClCl → C#CC1(Cl)CC(=O)N(CC)C1 + hydrogen chloride, Cl: -1.181; -1.148
C#CC1CC(=O)N(CC)C1 + methane, C → acetylene, C#C + CCN1CC(C)CC1=O: 0.252; 0.256
C#CC1CC(=O)N(CC)C1 + chlorine, ClCl → C#CC1CC(=O)N(CCCl)C1 + hydrogen chloride, Cl: -1.242; -1.201
C#CC1CC(=O)N(CC)C1 + hydrogen, [H][H] → C=CC1CC(=O)N(CC)C1: -1.781; -1.399
C#CC1CC(=O)N(Cl)C1 + methane, C → acetylene, C#C + CC1CC(=O)N(Cl)C1: 0.219; 0.224
C#CC1CC(=O)N(Cl)C1 + chlorine, ClCl → C#CC1(Cl)CC(=O)N(Cl)C1 + hydrogen chloride, Cl: -1.128; -1.103
C#CC1CC(=O)N(Cl)C1 + chlorine, ClCl → C#CC1CC(=O)N(Cl)C1Cl + hydrogen chloride, Cl: -1.327; -1.299
C#CC1CC(=O)N(Cl)C1 + hydrogen, [H][H] → C=CC1CC(=O)N(Cl)C1: -1.803; -1.420
C#CC1CC(=O)N(F)C1 + chlorine, ClCl → C#CC1(Cl)CC(=O)N(F)C1 + hydrogen chloride, Cl: -1.092; -1.064
C#CC1CC(=O)N(F)C1 + chlorine, ClCl → C#CC1CC(=O)N(F)C1Cl + hydrogen chloride, Cl: -1.275; -1.250
C#CC1CC(=O)N(F)C1 + methane, C → acetylene, C#C + CC1CC(=O)N(F)C1: 0.208; 0.213
C#CC1CC(=O)N(F)C1 + hydrogen, [H][H] → C=CC1CC(=O)N(F)C1: -1.811; -1.429